**Acidities (computed, gas phase, 298.15 K, machine-learned potential, ±0.6 kcal/mol)**

C#CC(CCO)C(=O)NCC(C)=O:

| ion formed | atom | deprotonation enthalpy (kcal/mol) |
| --- | --- | --- |
| C#CC(CCO)C(=O)N[CH-]C(C)=O | C | 341.7 |
| C#C[C-](CCO)C(=O)NCC(C)=O | C | 344.3 |
| C#CC(CCO)C(=O)[N-]CC(C)=O | N | 348.0 |
| C#CC(CCO)C(=O)NCC([CH2-])=O | C | 349.9 |
| [C-]#CC(CCO)C(=O)NCC(C)=O | C | 361.6 |

C#CC(COC(C)=O)C(=O)NCC(N)=O:

| ion formed | atom | deprotonation enthalpy (kcal/mol) |
| --- | --- | --- |
| C#C[C-](COC(C)=O)C(=O)NCC(N)=O | C | 336.4 |
| C#CC(COC(C)=O)C(=O)[N-]CC(N)=O | N | 340.4 |
| C#CC(COC(C)=O)C(=O)NCC([NH-])=O | N | 346.4 |
| C#CC(COC([CH2-])=O)C(=O)NCC(N)=O | C | 347.6 |
| [C-]#CC(COC(C)=O)C(=O)NCC(N)=O | C | 354.7 |
| C#CC(COC(C)=O)C(=O)N[CH-]C(N)=O | C | 356.4 |

C#CC(Cc1ccccc1)C(=O)NCCO:

| ion formed | atom | deprotonation enthalpy (kcal/mol) |
| --- | --- | --- |
| C#C[C-](Cc1ccccc1)C(=O)NCCO | C | 344.4 |
| C#CC(Cc1ccccc1)C(=O)[N-]CCO | N | 347.4 |
| [C-]#CC(Cc1ccccc1)C(=O)NCCO | C | 361.3 |
| C#CC(Cc1ccccc1)C(=O)NCC[O-] | O | 361.9 |

C#CCC(C(=O)NCC(N)=O)C1CC1:

| ion formed | atom | deprotonation enthalpy (kcal/mol) |
| --- | --- | --- |
| C#CCC(C(=O)[N-]CC(N)=O)C1CC1 | N | 344.0 |
| C#CCC(C(=O)NCC([NH-])=O)C1CC1 | N | 346.5 |
| [C-]#CCC(C(=O)NCC(N)=O)C1CC1 | C | 355.4 |
| C#CC[C-](C(=O)NCC(N)=O)C1CC1 | C | 357.1 |
| C#CCC(C(=O)N[CH-]C(N)=O)C1CC1 | C | 362.0 |